## Calculated enthalpies of homolysis of COCCOC(=O)C=Cc1ccc(F)cc1 (isolated molecules, 298.15 K, ±0.6 kcal/mol)

bond: radicals formed | enthalpy of homolysis (kcal/mol)
- C-O: [CH3] (methyl radical) + [O]CCOC(=O)C=Cc1ccc(F)cc1 | 83.9
- C-C: [CH2]OC + [CH2]OC(=O)C=Cc1ccc(F)cc1 | 85.3
- C-O: C[O] (methoxy radical) + [CH2]COC(=O)C=Cc1ccc(F)cc1 | 85.9
- C-O: [CH2]COC + [O]C(=O)C=Cc1ccc(F)cc1 | 89.7
- C-H: CO[CH]COC(=O)C=Cc1ccc(F)cc1 + [H] (hydrogen atom) | 93.8
- C-H: [CH2]OCCOC(=O)C=Cc1ccc(F)cc1 + [H] (hydrogen atom) | 96.3
- C-H: COC[CH]OC(=O)C=Cc1ccc(F)cc1 + [H] (hydrogen atom) | 98.1
- C-O: COCC[O] + O=[C]C=Cc1ccc(F)cc1 | 99.3
- C-H: COCCOC(=O)C=[C]c1ccc(F)cc1 + [H] (hydrogen atom) | 105.1
- C-C: COCCO[C]=O + [CH]=Cc1ccc(F)cc1 | 106.3
- C-H: COCCOC(=O)[C]=Cc1ccc(F)cc1 + [H] (hydrogen atom) | 112.5
- C-H: COCCOC(=O)C=Cc1[c]cc(F)cc1 + [H] (hydrogen atom) | 112.7
- C-H: COCCOC(=O)C=Cc1c[c]c(F)cc1 + [H] (hydrogen atom) | 115.2
- C-C: [CH]=CC(=O)OCCOC + Fc1cc[c]cc1 | 120.2
- C-F: COCCOC(=O)C=Cc1cc[c]cc1 + [F] (fluorine atom) | 126.7